**Conformers (computed, isolated molecules, atoms numbered as in the SMILES, hydrogens last, machine-learned potential, ±0.004 eV)**

**Nc1ccc([P@H]CS)cc1**

conformer,shape,energy above the lowest (eV)
1,H11-N1-C2-C3 27°; C4-C5-P6-C7 -89°; C5-P6-C7-S8 -53°; P6-C7-S8-H18 54°,0.000
2,H11-N1-C2-C3 -25°; C4-C5-P6-C7 -109°; C5-P6-C7-S8 -169°; P6-C7-S8-H18 -54°,0.034
3,H11-N1-C2-C3 -156°; C4-C5-P6-C7 -106°; C5-P6-C7-S8 75°; P6-C7-S8-H18 56°,0.048
4,H11-N1-C2-C3 -157°; C4-C5-P6-C7 84°; C5-P6-C7-S8 -52°; P6-C7-S8-H18 -172°,0.055
5,H11-N1-C2-C3 157°; C4-C5-P6-C7 69°; C5-P6-C7-S8 -171°; P6-C7-S8-H18 176°,0.098

**N#C/C=C/CF**

conformer,shape,energy above the lowest (eV)
1,C3-C4-C5-F6 0°,0.000
2,C3-C4-C5-F6 125°,0.054

**N#C/C=C\CF**

conformer,shape,energy above the lowest (eV)
1,C3-C4-C5-F6 136°,0.000
2,C3-C4-C5-F6 0°,0.086